Computed bond lengths and angles (isolated molecules, atoms numbered as in the SMILES, hydrogens last):

**COc1ccc(CC(=O)O/N=C/C(C)C)cc1**

| bond | length (Å) |
| --- | --- |
| C1-O2 | 1.414 |
| O2-C3 | 1.360 |
| C3:C4 | 1.396 |
| C4:C5 | 1.384 |
| C5:C6 | 1.396 |
| C6-C7 | 1.511 |
| C7-C8 | 1.508 |
| C8=O9 | 1.199 |
| C8-O10 | 1.367 |
| O10-N11 | 1.419 |
| N11=C12 | 1.272 |
| C12-C13 | 1.496 |
| C13-C14 | 1.521 |
| C13-C15 | 1.530 |
| C6:C16 | 1.389 |
| C16:C17 | 1.395 |
| C17:C3 | 1.391 |

| angle | value (degrees) |
| --- | --- |
| C1-O2-C3 | 116.8 |
| O2-C3-C4 | 115.8 |
| O2-C3-C17 | 124.5 |
| C4-C3-C17 | 119.7 |
| C3-C4-C5 | 120.0 |
| C4-C5-C6 | 121.1 |
| C5-C6-C7 | 120.9 |
| C5-C6-C16 | 118.3 |
| C7-C6-C16 | 120.7 |
| C6-C7-C8 | 111.4 |
| C7-C8-O9 | 124.5 |
| C7-C8-O10 | 118.4 |
| O9-C8-O10 | 117.1 |
| C8-O10-N11 | 113.9 |

**COc1ccc(CC(=O)O/N=C/CC(=O)O)cc1**

| bond | length (Å) |
| --- | --- |
| C1-O2 | 1.414 |
| O2-C3 | 1.359 |
| C3:C4 | 1.397 |
| C4:C5 | 1.382 |
| C5:C6 | 1.399 |
| C6-C7 | 1.510 |
| C7-C8 | 1.509 |
| C8=O9 | 1.194 |
| C8-O10 | 1.370 |
| O10-N11 | 1.414 |
| N11=C12 | 1.272 |
| C12-C13 | 1.490 |
| C13-C14 | 1.506 |
| C14=O15 | 1.202 |
| C14-O16 | 1.345 |
| C6:C17 | 1.386 |
| C17:C18 | 1.396 |
| C18:C3 | 1.390 |

| angle | value (degrees) |
| --- | --- |
| C1-O2-C3 | 116.8 |
| O2-C3-C4 | 115.7 |
| O2-C3-C18 | 124.5 |
| C4-C3-C18 | 119.8 |
| C3-C4-C5 | 120.1 |
| C4-C5-C6 | 120.8 |
| C5-C6-C7 | 120.3 |
| C5-C6-C17 | 118.5 |
| C7-C6-C17 | 121.2 |
| C6-C7-C8 | 110.1 |
| C7-C8-O9 | 126.1 |
| C7-C8-O10 | 108.8 |
| O9-C8-O10 | 125.1 |
| C8-O10-N11 | 112.5 |

**COc1ccc(CC(=O)O/N=C/CN)cc1**

| bond | length (Å) |
| --- | --- |
| C1-O2 | 1.415 |
| O2-C3 | 1.359 |
| C3:C4 | 1.391 |
| C4:C5 | 1.395 |
| C5:C6 | 1.388 |
| C6-C7 | 1.511 |
| C7-C8 | 1.511 |
| C8=O9 | 1.198 |
| C8-O10 | 1.367 |
| O10-N11 | 1.421 |
| N11=C12 | 1.271 |
| C12-C13 | 1.493 |
| C13-N14 | 1.461 |
| C6:C15 | 1.396 |
| C15:C16 | 1.384 |
| C16:C3 | 1.397 |

| angle | value (degrees) |
| --- | --- |
| C1-O2-C3 | 116.8 |
| O2-C3-C4 | 124.6 |
| O2-C3-C16 | 115.8 |
| C4-C3-C16 | 119.6 |
| C3-C4-C5 | 119.5 |
| C4-C5-C6 | 121.5 |
| C5-C6-C7 | 120.8 |
| C5-C6-C15 | 118.2 |
| C7-C6-C15 | 120.9 |
| C6-C7-C8 | 112.1 |
| C7-C8-O9 | 124.6 |
| C7-C8-O10 | 117.9 |
| O9-C8-O10 | 117.4 |
| C8-O10-N11 | 113.1 |